**Conformers of C=NC(=O)CS, calculated (isolated molecules, atoms numbered as in the SMILES, hydrogens last, ±0.1 kcal/mol)**

conformer,shape,ΔE (kcal/mol)
1,C1-N2-C3-O4 -53°; N2-C3-C5-S6 -62°; C3-C5-S6-H11 71°,0.00
2,C1-N2-C3-O4 -53°; N2-C3-C5-S6 -163°; C3-C5-S6-H11 -33°,0.27
3,C1-N2-C3-O4 61°; N2-C3-C5-S6 69°; C3-C5-S6-H11 -161°,2.32